Reaction enthalpies from bond strengths, computed (isolated molecules, 298.15 K, bond dissociation enthalpies in kJ/mol, from a machine-learned potential, ±2 kJ/mol):

CC(=O)CC(C)CN + O -> CC(=O)CC(C)CO + N
Broken: C-N in CC(=O)CC(C)CN 365, O-H in O 496
Formed: C-O in CC(=O)CC(C)CO 401, N-H in N 449
ΔH = 861 - 850 = 11 kJ/mol